One bond to hydrogen stretched or pressed: calculated positions (Å) and forces (kcal/mol/Å, ±0.2); atoms in the order of the SMILES, hydrogens last

molecule                 bond    relaxed length (Å)  length (Å)  force on H, away from its neighbour (kcal/mol/Å)  energy above the relaxed shape (kcal/mol)
CC(C)(C)C[C@H](Cl)C1CC1  C1–H11  1.091               1.201       -60.2                                             3.6

CC(C)(C)C[C@H](Cl)C1CC1

atom x y z Fx Fy Fz
C1 2.209 -1.141 -0.469 17.4 -46.2 -18.7
C2 0.791 -1.341 0.060 1.3 -3.1 -1.2
C3 0.812 -2.447 1.115 -1.2 -0.2 0.6
C4 -0.122 -1.777 -1.085 -1.0 -0.7 0.1
C5 0.230 -0.083 0.742 1.1 0.9 0.1
C6 0.078 1.183 -0.093 -0.2 0.2 0.3
Cl7 1.643 2.087 -0.192 0.2 -0.2 0.0
C8 -0.963 2.104 0.466 0.6 -0.2 1.2
C9 -2.384 1.906 0.019 -0.5 0.0 -0.6
C10 -1.605 3.114 -0.429 -0.4 0.6 0.1
H11 2.633 -2.183 -0.889 -20.9 52.4 21.0
H12 2.877 -0.790 0.318 1.2 -2.0 -0.4
H13 2.240 -0.413 -1.278 0.9 -1.8 -1.0
H14 1.460 -2.176 1.949 0.3 0.1 0.1
H15 1.183 -3.378 0.687 0.1 0.1 -0.2
H16 -0.190 -2.630 1.510 0.5 0.2 -0.1
H17 0.234 -2.715 -1.512 0.2 0.2 0.2
H18 -0.147 -1.043 -1.890 0.1 0.2 -0.3
H19 -1.144 -1.934 -0.734 0.4 0.3 0.0
H20 -0.772 -0.331 1.106 -0.1 -0.2 -0.1
H21 0.833 0.159 1.621 -0.2 -0.1 -0.1
H22 -0.172 0.950 -1.127 0.0 -0.1 -0.3
H23 -0.806 2.388 1.499 -0.1 -0.2 -0.6
H24 -3.169 2.044 0.746 0.1 0.0 0.0
H25 -2.574 1.135 -0.714 0.1 -0.1 0.2
H26 -1.865 4.073 -0.008 0.0 -0.2 -0.1
H27 -1.272 3.143 -1.456 0.1 0.0 -0.1